## Computed conformers (isolated molecules, atoms numbered as in the SMILES, hydrogens last, from a machine-learned potential, ±0.1 kcal/mol)

### CC(=O)NCSCS(C)(=O)=O

conformer: shape, relative energy (kcal/mol)
1: C1-C2-N4-C5 175°; C2-N4-C5-S6 -85°; N4-C5-S6-C7 -90°; C5-S6-C7-S8 77°; S6-C7-S8-C9 55°; hydrogen bond N4-H···O10 2.02 Å, 0.00
2: C1-C2-N4-C5 -172°; C2-N4-C5-S6 99°; N4-C5-S6-C7 -55°; C5-S6-C7-S8 101°; S6-C7-S8-C9 62°, 0.92
3: C1-C2-N4-C5 177°; C2-N4-C5-S6 91°; N4-C5-S6-C7 41°; C5-S6-C7-S8 63°; S6-C7-S8-C9 55°; hydrogen bond N4-H···O10 2.29 Å, 1.23
4: C1-C2-N4-C5 -12°; C2-N4-C5-S6 -76°; N4-C5-S6-C7 -41°; C5-S6-C7-S8 -66°; S6-C7-S8-C9 -57°, 3.60
5: C1-C2-N4-C5 177°; C2-N4-C5-S6 -88°; N4-C5-S6-C7 89°; C5-S6-C7-S8 -127°; S6-C7-S8-C9 68°, 3.63

### CC(=O)NCSC[Si](C)(C)C

1: C1-C2-N4-C5 -175°; C2-N4-C5-S6 105°; N4-C5-S6-C7 -66°; C5-S6-C7-Si8 -87°; S6-C7-Si8-C9 53°, 0.00
2: C1-C2-N4-C5 175°; C2-N4-C5-S6 -107°; N4-C5-S6-C7 66°; C5-S6-C7-Si8 -174°; S6-C7-Si8-C9 -57°, 0.22
3: C1-C2-N4-C5 -173°; C2-N4-C5-S6 105°; N4-C5-S6-C7 -65°; C5-S6-C7-Si8 176°; S6-C7-Si8-C9 -63°, 0.39
4: C1-C2-N4-C5 178°; C2-N4-C5-S6 -102°; N4-C5-S6-C7 72°; C5-S6-C7-Si8 -122°; S6-C7-Si8-C9 66°, 0.71
5: C1-C2-N4-C5 -176°; C2-N4-C5-S6 107°; N4-C5-S6-C7 -69°; C5-S6-C7-Si8 135°; S6-C7-Si8-C9 52°, 0.94

### CC(=O)NCSCc1ccc(C#N)cc1

1: C1-C2-N4-C5 -176°; C2-N4-C5-S6 100°; N4-C5-S6-C7 -81°; C5-S6-C7-C8 -75°; S6-C7-C8-C9 -72°, 0.00
2: C1-C2-N4-C5 179°; C2-N4-C5-S6 -108°; N4-C5-S6-C7 77°; C5-S6-C7-C8 77°; S6-C7-C8-C9 -106°, 0.02
3: C1-C2-N4-C5 176°; C2-N4-C5-S6 -103°; N4-C5-S6-C7 64°; C5-S6-C7-C8 -80°; S6-C7-C8-C9 -42°, 0.10
4: C1-C2-N4-C5 -179°; C2-N4-C5-S6 102°; N4-C5-S6-C7 -68°; C5-S6-C7-C8 180°; S6-C7-C8-C9 -98°, 2.24

### CC(=O)NCSCc1ccc(C)cc1

1: C1-C2-N4-C5 171°; C2-N4-C5-S6 -103°; N4-C5-S6-C7 63°; C5-S6-C7-C8 -80°; S6-C7-C8-C9 -41°, 0.00
2: C1-C2-N4-C5 -176°; C2-N4-C5-S6 112°; N4-C5-S6-C7 -77°; C5-S6-C7-C8 -76°; S6-C7-C8-C9 104°, 0.48
3: C1-C2-N4-C5 173°; C2-N4-C5-S6 -103°; N4-C5-S6-C7 82°; C5-S6-C7-C8 74°; S6-C7-C8-C9 73°, 0.55
4: C1-C2-N4-C5 171°; C2-N4-C5-S6 -82°; N4-C5-S6-C7 -82°; C5-S6-C7-C8 57°; S6-C7-C8-C9 -111°, 0.65

### CC(=O)NCSCc1ccc([N+](=O)[O-])cc1

1: C1-C2-N4-C5 177°; C2-N4-C5-S6 -105°; N4-C5-S6-C7 78°; C5-S6-C7-C8 76°; S6-C7-C8-C9 73°, 0.00
2: C1-C2-N4-C5 177°; C2-N4-C5-S6 -104°; N4-C5-S6-C7 65°; C5-S6-C7-C8 -80°; S6-C7-C8-C9 -43°, 0.12
3: C1-C2-N4-C5 171°; C2-N4-C5-S6 -79°; N4-C5-S6-C7 -79°; C5-S6-C7-C8 62°; S6-C7-C8-C9 61°, 2.11
4: C1-C2-N4-C5 -176°; C2-N4-C5-S6 100°; N4-C5-S6-C7 -68°; C5-S6-C7-C8 -178°; S6-C7-C8-C9 -95°, 2.22

### CC(=O)NCSCc1ccccc1

1: C1-C2-N4-C5 170°; C2-N4-C5-S6 -101°; N4-C5-S6-C7 64°; C5-S6-C7-C8 -81°; S6-C7-C8-C9 143°, 0.00
2: C1-C2-N4-C5 -176°; C2-N4-C5-S6 111°; N4-C5-S6-C7 -77°; C5-S6-C7-C8 -76°; S6-C7-C8-C9 103°, 0.49
3: C1-C2-N4-C5 175°; C2-N4-C5-S6 -102°; N4-C5-S6-C7 69°; C5-S6-C7-C8 -178°; S6-C7-C8-C9 -84°, 2.16
4: C1-C2-N4-C5 175°; C2-N4-C5-S6 -85°; N4-C5-S6-C7 -60°; C5-S6-C7-C8 -50°; S6-C7-C8-C9 -59°, 2.38